Calculated conformers (gas phase, atoms numbered as in the SMILES, hydrogens last, ±0.1 kcal/mol):

CN1C[C@@H](F)N[C@H]1B(O)O

| conformer | shape | energy above the lowest (kcal/mol) |
| --- | --- | --- |
| 1 | N6-C7-B8-O9 -90°; C7-B8-O9-H19 175°; C7-B8-O10-H20 0°; hydrogen bond O10-H···N2 2.27 Å | 0.00 |
| 2 | N6-C7-B8-O9 39°; C7-B8-O9-H19 7°; C7-B8-O10-H20 -176° | 0.13 |
| 3 | N6-C7-B8-O9 -81°; C7-B8-O9-H19 -4°; C7-B8-O10-H20 1°; hydrogen bond O10-H···N2 2.21 Å | 1.75 |
| 4 | N6-C7-B8-O9 -177°; C7-B8-O9-H19 -177°; C7-B8-O10-H20 178°; hydrogen bond N6-H···O10 2.29 Å | 4.98 |

CN1C[C@@](N)(P(C)C)[C@@H](Br)O1

| conformer | shape | energy above the lowest (kcal/mol) |
| --- | --- | --- |
| 1 | C3-C4-N5-H17 -50°; C3-C4-P6-C7 178° | 0.00 |
| 2 | C3-C4-N5-H17 -50°; C3-C4-P6-C7 170° | 0.28 |
| 3 | C3-C4-N5-H17 -44°; C3-C4-P6-C7 47° | 2.01 |
| 4 | C3-C4-N5-H17 -57°; C3-C4-P6-C7 172° | 2.96 |
| 5 | C3-C4-N5-H17 -179°; C3-C4-P6-C7 -59° | 3.68 |